## Calculated vibrations (isolated molecules, harmonic)

### O=C(O)C/C=N\CCC(=O)O, C6H9NO4

Harmonic vibrations (cm^-1): 27, 31, 52, 91, 106, 150, 222, 287, 298, 420, 447, 501, 521, 556, 580, 628, 651, 669, 672, 808, 844, 875, 922, 1000, 1027, 1044, 1080, 1104, 1161, 1180, 1231, 1241, 1273, 1295, 1326, 1381, 1392, 1429, 1431, 1452, 1461, 1504, 1717, 1808, 1822, 3041, 3054, 3060, 3092, 3098, 3122, 3145, 3770, 3771
Zero-point energy: 98.5 kcal/mol
Entropy at 298.15 K (vibrations below 60 cm^-1 counted as 60): 446.5 J/(mol K)
Rotational constants (GHz): 2.080, 0.514, 0.466

### C=C[C@@H](CF)S/C=C/C=O, C7H9FOS

Harmonic vibrations (cm^-1): 39, 67, 94, 121, 126, 149, 204, 246, 273, 314, 333, 356, 425, 518, 564, 651, 802, 804, 871, 874, 950, 978, 1015, 1017, 1023, 1060, 1074, 1140, 1178, 1214, 1232, 1274, 1306, 1332, 1363, 1413, 1420, 1462, 1518, 1624, 1687, 1742, 2912, 3057, 3065, 3127, 3146, 3158, 3169, 3192, 3250
Zero-point energy: 91.4 kcal/mol
Entropy at 298.15 K (vibrations below 60 cm^-1 counted as 60): 445.0 J/(mol K)
Rotational constants (GHz): 1.944, 0.501, 0.474

### C=C[C@@H](CF)S/C=C\C=O, C7H9FOS

Harmonic vibrations (cm^-1): 53, 76, 93, 132, 144, 176, 197, 222, 301, 320, 387, 430, 445, 575, 676, 708, 737, 790, 864, 885, 950, 958, 984, 997, 1018, 1025, 1050, 1091, 1152, 1200, 1225, 1295, 1331, 1357, 1380, 1420, 1429, 1463, 1510, 1576, 1686, 1715, 2964, 3033, 3058, 3122, 3156, 3167, 3190, 3207, 3249
Zero-point energy: 91.7 kcal/mol
Entropy at 298.15 K (vibrations below 60 cm^-1 counted as 60): 435.0 J/(mol K)
Rotational constants (GHz): 2.104, 0.649, 0.646

### CS(=O)(=O)[C@@H](c1ccccc1)[N+](=O)[O-], C8H9NO4S

Harmonic vibrations (cm^-1): 34, 56, 65, 83, 164, 172, 187, 226, 263, 273, 317, 331, 363, 407, 479, 498, 518, 587, 624, 693, 707, 724, 760, 782, 861, 863, 894, 945, 964, 982, 986, 995, 1014, 1019, 1054, 1112, 1165, 1178, 1208, 1212, 1254, 1293, 1335, 1350, 1372, 1390, 1396, 1452, 1468, 1489, 1534, 1619, 1634, 1651, 3068, 3118, 3170, 3189, 3195, 3198, 3202, 3210, 3216
Zero-point energy: 106.6 kcal/mol
Entropy at 298.15 K (vibrations below 60 cm^-1 counted as 60): 475.3 J/(mol K)
Rotational constants (GHz): 0.970, 0.521, 0.427